# Computed acidities (isolated molecules, 298.15 K, ±0.02 eV)

## CC(=O)Oc1cc(C2CC2)no1

ion formed: atom, deprotonation enthalpy (eV)
[CH2-]C(=O)Oc1cc(C2CC2)no1: C, 15.271

## SCCCCC1CC1

[S-]CCCCC1CC1: S, 15.309

## CC(=O)Nc1c[nH]c(N)n1

CC(=O)Nc1c[n-]c(N)n1: N, 14.894
CC(=O)[N-]c1c[nH]c(N)n1: N, 15.458
CC(=O)Nc1c[nH]c([NH-])n1: N, 15.471
[CH2-]C(=O)Nc1c[nH]c(N)n1: C, 16.259

## N#CC1CCN(F)CC1

N#C[C-]1CCN(F)CC1: C, 15.898

## C=CCC(O)CC1CC1

C=CCC([O-])CC1CC1: O, 16.125

## NS(=O)(=O)c1nc(O)nnc1S(=O)(=O)c1nnno1

NS(=O)(=O)c1nc([O-])nnc1S(=O)(=O)c1nnno1: O, 13.054
[NH-]S(=O)(=O)c1nc(O)nnc1S(=O)(=O)c1nnno1: N, 13.738

## C=C(C)C=CCOO

C=C(C)C=CCO[O-]: O, 15.886

## Cc1nccc(CO)n1

Cc1nccc(C[O-])n1: O, 15.829

## N#CCc1cc(=O)cco1

N#C[CH-]c1cc(=O)cco1: C, 14.412

## NN=CCc1ccccc1

[NH-]N=CCc1ccccc1: N, 15.950

## CS(=O)(=O)c1cccc(S(=O)(=O)NCO)c1

CS(=O)(=O)c1cccc(S(=O)(=O)[N-]CO)c1: N, 14.357
[CH2-]S(=O)(=O)c1cccc(S(=O)(=O)NCO)c1: C, 15.348